## Bond lengths and angles of C[S@@](=O)C[C@H](O)[C@@H]1CO1 (calculated, gas phase, atoms numbered as in the SMILES, hydrogens last)

bond: length (Å)
C1-S2: 1.794
S2=O3: 1.494
S2-C4: 1.810
C4-C5: 1.523
C5-O6: 1.408
C5-C7: 1.507
C7-C8: 1.458
C8-O9: 1.436
O9-C7: 1.427
C1-H10: 1.087
C1-H11: 1.088
C1-H12: 1.087
C4-H13: 1.089
C4-H14: 1.091
C5-H15: 1.097
O6-H16: 0.969
C7-H17: 1.084
C8-H18: 1.081
C8-H19: 1.082

angle: value (degrees)
C1-S2-O3: 106.2
C1-S2-C4: 98.0
O3-S2-C4: 106.1
S2-C4-C5: 111.4
C4-C5-O6: 111.2
C4-C5-C7: 112.8
O6-C5-C7: 106.8
C5-C7-C8: 123.8
C5-C7-O9: 116.0
C8-C7-O9: 59.7
C7-C8-O9: 59.1
C8-O9-C7: 61.3